# Conformers (computed, isolated molecules, atoms numbered as in the SMILES, hydrogens last, from a machine-learned potential, ±0.4 kJ/mol)

## C[Si](C)(C)[C@]1(/C=N/O)CO[C@]2(N)CCOC[C@]2(S)[C@H]1C(F)F

| conformer | shape | relative energy (kJ/mol) |
| --- | --- | --- |
| 1 | C1-Si2-C5-C6 -170°; Si2-C5-C6-N7 -93°; C6-N7-O8-H33 179°; O10-C11-N12-H36 63°; C16-C17-S18-H44 170°; Si2 on C5 equatorial; C6 on C5 axial; N12 on C11 equatorial; C13 on C11 axial; C16 on C17 equatorial; S18 on C17 axial; C20 on C19 equatorial; O10 on C11 equatorial; N12 on C11 axial; S18 on C17 equatorial; C19 on C17 axial | 0.0 |
| 2 | C1-Si2-C5-C6 -164°; Si2-C5-C6-N7 72°; C6-N7-O8-H33 -179°; O10-C11-N12-H36 53°; C16-C17-S18-H44 34°; Si2 on C5 equatorial; C6 on C5 axial; N12 on C11 equatorial; C13 on C11 axial; C16 on C17 equatorial; S18 on C17 axial; C20 on C19 equatorial; O10 on C11 equatorial; N12 on C11 axial; S18 on C17 equatorial; C19 on C17 axial | 1.8 |
| 3 | C1-Si2-C5-C6 -162°; Si2-C5-C6-N7 -87°; C6-N7-O8-H33 175°; O10-C11-N12-H36 52°; C16-C17-S18-H44 42°; Si2 on C5 equatorial; C6 on C5 axial; N12 on C11 equatorial; C13 on C11 axial; C16 on C17 equatorial; S18 on C17 axial; C20 on C19 equatorial; O10 on C11 equatorial; N12 on C11 axial; S18 on C17 equatorial; C19 on C17 axial | 9.5 |
| 4 | C1-Si2-C5-C6 -144°; Si2-C5-C6-N7 -102°; C6-N7-O8-H33 178°; O10-C11-N12-H36 -59°; C16-C17-S18-H44 45° | 26.9 |
| 5 | C1-Si2-C5-C6 57°; Si2-C5-C6-N7 -92°; C6-N7-O8-H33 177°; O10-C11-N12-H36 71°; C16-C17-S18-H44 50° | 33.5 |

## C[Si](C)(C)[C@]1(/C=N\O)CO[C@]2(N)CCOC[C@]2(S)[C@H]1C(F)F

| conformer | shape | relative energy (kJ/mol) |
| --- | --- | --- |
| 1 | C1-Si2-C5-C6 57°; Si2-C5-C6-N7 -83°; C6-N7-O8-H33 -180°; O10-C11-N12-H36 -49°; C16-C17-S18-H44 43° | 0.0 |
| 2 | C1-Si2-C5-C6 -16°; Si2-C5-C6-N7 -66°; C6-N7-O8-H33 180°; O10-C11-N12-H36 -179°; C16-C17-S18-H44 122° | 0.5 |
| 3 | C1-Si2-C5-C6 -138°; Si2-C5-C6-N7 -70°; C6-N7-O8-H33 180°; O10-C11-N12-H36 -45°; C16-C17-S18-H44 -140° | 9.9 |
| 4 | C1-Si2-C5-C6 175°; Si2-C5-C6-N7 -85°; C6-N7-O8-H33 -180°; O10-C11-N12-H36 63°; C16-C17-S18-H44 37° | 10.0 |

## C[Si](C)(C)[C@]1(/C=N\O)CO[C@]2(N)CCOC[C@]2(S)[C@@H]1C(F)F

| conformer | shape | relative energy (kJ/mol) |
| --- | --- | --- |
| 1 | C1-Si2-C5-C6 -168°; Si2-C5-C6-N7 -90°; C6-N7-O8-H33 -179°; O10-C11-N12-H36 84°; C16-C17-S18-H44 -168°; Si2 on C5 axial; C6 on C5 equatorial; N12 on C11 axial; C13 on C11 equatorial; C16 on C17 axial; S18 on C17 equatorial; C20 on C19 equatorial; O10 on C11 axial; N12 on C11 equatorial; S18 on C17 axial; C19 on C17 equatorial | 0.0 |
| 2 | C1-Si2-C5-C6 -176°; Si2-C5-C6-N7 -86°; C6-N7-O8-H33 -179°; O10-C11-N12-H36 168°; C16-C17-S18-H44 -55°; Si2 on C5 axial; C6 on C5 equatorial; N12 on C11 axial; C13 on C11 equatorial; C16 on C17 axial; S18 on C17 equatorial; C20 on C19 equatorial; O10 on C11 axial; N12 on C11 equatorial; S18 on C17 axial; C19 on C17 equatorial | 7.4 |
| 3 | C1-Si2-C5-C6 176°; Si2-C5-C6-N7 -87°; C6-N7-O8-H33 180°; O10-C11-N12-H36 -54°; C16-C17-S18-H44 133° | 8.4 |
| 4 | C1-Si2-C5-C6 64°; Si2-C5-C6-N7 -87°; C6-N7-O8-H33 -179°; O10-C11-N12-H36 85°; C16-C17-S18-H44 39° | 8.9 |
| 5 | C1-Si2-C5-C6 167°; Si2-C5-C6-N7 78°; C6-N7-O8-H33 179°; O10-C11-N12-H36 73°; C16-C17-S18-H44 48° | 13.3 |

## NCc1cccc(/C=C/Cc2ccccc2)c1

| conformer | shape | relative energy (kJ/mol) |
| --- | --- | --- |
| 1 | H18-N1-C2-C3 -55°; N1-C2-C3-C4 100°; C6-C7-C8-C9 -6°; C8-C9-C10-C11 0°; C9-C10-C11-C12 87° | 0.0 |
| 2 | H18-N1-C2-C3 57°; N1-C2-C3-C4 -90°; C6-C7-C8-C9 19°; C8-C9-C10-C11 3°; C9-C10-C11-C12 88° | 0.0 |
| 3 | H18-N1-C2-C3 59°; N1-C2-C3-C4 91°; C6-C7-C8-C9 -15°; C8-C9-C10-C11 -119°; C9-C10-C11-C12 54° | 0.1 |
| 4 | H18-N1-C2-C3 -57°; N1-C2-C3-C4 88°; C6-C7-C8-C9 8°; C8-C9-C10-C11 -119°; C9-C10-C11-C12 53° | 0.3 |
| 5 | H18-N1-C2-C3 -178°; N1-C2-C3-C4 -140°; C6-C7-C8-C9 9°; C8-C9-C10-C11 -118°; C9-C10-C11-C12 -115° | 0.4 |